Acidities of C=CCC(CC=O)C(=O)O (calculated, isolated molecules, 298.15 K, machine-learned potential, ±0.02 eV)

ion formed,atom,deprotonation enthalpy (eV)
C=CCC(CC=O)C(=O)[O-],O,14.569
C=CC[C-](CC=O)C(=O)O,C,15.395